Vibrations (calculated, gas phase, harmonic)

C=C(C)CC(=O)C(=O)CBr, C7H9BrO2

Frequencies (harmonic, cm-1): 24, 29, 66, 85, 123, 140, 187, 222, 322, 364, 368, 428, 460, 530, 550, 623, 698, 723, 822, 858, 893, 921, 937, 982, 1021, 1048, 1074, 1134, 1195, 1225, 1276, 1316, 1383, 1418, 1437, 1455, 1458, 1491, 1506, 1712, 1766, 1771, 3029, 3033, 3082, 3099, 3124, 3133, 3145, 3210, 3235
Zero-point energy: 91.7 kcal/mol
Entropy at 298.15 K (vibrations below 60 cm^-1 counted as 60): 455.1 J/(mol K)
Rotational constants (GHz): 1.724, 0.465, 0.405

C=C(C)CC(=O)C(=O)CC(C)=O, C9H12O3

Frequencies (harmonic, cm-1): 23, 41, 53, 65, 86, 131, 135, 142, 176, 232, 306, 332, 379, 407, 414, 453, 500, 531, 545, 600, 686, 716, 766, 837, 842, 896, 924, 940, 983, 995, 1016, 1044, 1075, 1098, 1174, 1198, 1216, 1284, 1311, 1330, 1348, 1401, 1420, 1434, 1451, 1467, 1473, 1486, 1490, 1498, 1705, 1758, 1769, 1780, 3033, 3044, 3062, 3065, 3097, 3115, 3119, 3132, 3133, 3147, 3166, 3238
Zero-point energy: 121.1 kcal/mol
Entropy at 298.15 K (vibrations below 60 cm^-1 counted as 60): 490.6 J/(mol K)
Rotational constants (GHz): 1.358, 0.683, 0.609

C=C(C)CC(=O)C(=O)CCC#N, C9H11NO2

Frequencies (harmonic, cm-1): 21, 46, 57, 76, 79, 97, 133, 198, 208, 271, 299, 350, 373, 409, 418, 489, 502, 563, 580, 675, 730, 781, 809, 853, 929, 933, 963, 988, 995, 1027, 1057, 1075, 1088, 1165, 1183, 1250, 1295, 1311, 1313, 1336, 1414, 1419, 1452, 1456, 1474, 1480, 1489, 1503, 1701, 1760, 1767, 2300, 3032, 3060, 3077, 3080, 3093, 3102, 3128, 3134, 3146, 3148, 3239
Zero-point energy: 114.9 kcal/mol
Entropy at 298.15 K (vibrations below 60 cm^-1 counted as 60): 486.6 J/(mol K)
Rotational constants (GHz): 1.822, 0.417, 0.402

C=C(C)CC(=O)C(=O)CCC(=O)O, C9H12O4

Frequencies (harmonic, cm-1): 13, 26, 40, 51, 79, 99, 119, 186, 206, 244, 261, 299, 340, 370, 430, 455, 498, 509, 533, 574, 630, 652, 685, 732, 810, 814, 856, 907, 920, 940, 964, 995, 1012, 1044, 1072, 1078, 1161, 1192, 1201, 1224, 1261, 1312, 1324, 1373, 1407, 1416, 1436, 1438, 1446, 1459, 1463, 1491, 1506, 1711, 1766, 1770, 1817, 3032, 3039, 3065, 3074, 3079, 3100, 3114, 3127, 3132, 3145, 3234, 3775
Zero-point energy: 125.1 kcal/mol
Entropy at 298.15 K (vibrations below 60 cm^-1 counted as 60): 503.4 J/(mol K)
Rotational constants (GHz): 2.041, 0.332, 0.317

C=C(C)CC(=O)C(=O)CCCO, C9H14O3

Frequencies (harmonic, cm-1): 22, 34, 59, 75, 116, 157, 175, 184, 187, 235, 303, 335, 369, 399, 435, 463, 489, 523, 549, 595, 693, 723, 778, 820, 858, 868, 920, 923, 958, 980, 1008, 1043, 1056, 1076, 1095, 1114, 1176, 1188, 1203, 1253, 1299, 1312, 1360, 1382, 1386, 1410, 1417, 1435, 1436, 1458, 1482, 1491, 1491, 1506, 1516, 1712, 1755, 1759, 2996, 3033, 3040, 3046, 3074, 3079, 3095, 3098, 3104, 3133, 3133, 3145, 3235, 3785
Zero-point energy: 137.3 kcal/mol
Entropy at 298.15 K (vibrations below 60 cm^-1 counted as 60): 483.8 J/(mol K)
Rotational constants (GHz): 1.534, 0.533, 0.448